## Calculated conformers of C[C@@H](CN)[C@@H]1c2cccc(O)c2[C@@H](N(C)C)C[C@@H]1F (gas phase, atoms numbered as in the SMILES, hydrogens last, from a machine-learned potential, ±0.1 kcal/mol)

conformer  shape                                                                                                                                energy above the lowest (kcal/mol)
1          C1-C2-C3-N4 -164°; C2-C3-N4-H26 79°; C1-C2-C5-C6 -111°; C9-C10-O11-H32 159°; C12-C13-N14-C15 69°; hydrogen bond O11-H···N14 1.76 Å   0.00
2          C1-C2-C3-N4 -178°; C2-C3-N4-H26 159°; C1-C2-C5-C6 57°; C9-C10-O11-H32 158°; C12-C13-N14-C15 68°; hydrogen bond O11-H···N14 1.77 Å    0.22
3          C1-C2-C3-N4 -68°; C2-C3-N4-H26 71°; C1-C2-C5-C6 -99°; C9-C10-O11-H32 159°; C12-C13-N14-C15 -164°; hydrogen bond O11-H···N14 1.77 Å   0.23
4          C1-C2-C3-N4 -65°; C2-C3-N4-H26 171°; C1-C2-C5-C6 173°; C9-C10-O11-H32 159°; C12-C13-N14-C15 -165°; hydrogen bond O11-H···N14 1.74 Å  0.79
5          C1-C2-C3-N4 -71°; C2-C3-N4-H26 172°; C1-C2-C5-C6 -95°; C9-C10-O11-H32 165°; C12-C13-N14-C15 68°; hydrogen bond O11-H···N14 1.72 Å    1.41